Geometry (calculated, gas phase, Å, at the energy minimum):

25
C9H14O2
O 0.64 3.21 -0.74
C 0.86 2.04 -0.97
H -2.28 0.87 -1.71
H 0.01 0.59 -2.19
H -0.13 0.07 0.83
H -3.17 2.22 0.17
C -0.20 0.98 -1.18
H 2.60 -3.59 0.98
H 1.90 1.67 -1.06
H -2.41 0.72 0.68
H 0.64 -3.04 2.46
C 0.48 -1.36 -0.59
C 0.05 -0.15 -0.22
C 0.78 -2.48 0.32
H 0.32 -3.42 0.05
C 1.00 -2.27 1.79
C 2.17 -2.61 0.91
O -1.34 2.36 1.15
H 2.86 -1.81 0.68
C -2.21 1.70 0.24
C -1.62 1.54 -1.15
H 0.94 -1.27 2.18
H 0.63 -1.56 -1.64
H -0.91 3.08 0.67
H -1.62 2.50 -1.66

Structure: O=C[C@@H](/C=C/C1CC1)CCO